Calculated geometry (gas phase, Å, at the energy minimum):

45
C16H23N3O2S
H -1.549 0.324 0.737
H 1.192 1.448 -2.031
H -2.507 1.535 -7.703
O -2.077 -0.059 -2.061
N -0.321 -1.197 4.174
C -0.930 -0.147 -2.464
H 3.052 0.854 3.411
N -0.601 0.103 -3.765
H 2.057 0.772 5.508
S 0.418 -2.650 1.976
H 1.941 -0.657 2.190
C -2.845 0.725 -4.644
C 1.351 0.539 4.709
C -2.285 1.214 -6.703
H -1.500 -1.301 2.508
H -0.389 0.928 2.647
C -0.441 -1.189 2.739
H 0.898 -2.897 -0.313
C -0.219 -1.058 -0.228
N 1.515 0.262 2.185
H 1.786 2.048 3.224
C 1.970 0.981 3.372
C -1.135 0.847 -6.089
H 0.440 1.102 4.917
H -3.546 0.615 -3.843
C 0.993 -0.942 4.763
H 1.784 -1.547 4.298
C 0.124 1.397 -0.109
H 0.923 -1.252 5.804
H 0.892 -1.205 -2.112
H 1.976 0.508 -0.757
O -3.330 1.147 -5.850
C -0.468 0.197 0.657
C -1.503 0.528 -4.742
C 0.065 0.101 2.093
C 1.012 0.783 -1.187
H -1.149 -1.609 -0.355
H 1.814 -1.541 0.342
H 0.363 0.024 -4.034
C 0.252 -0.497 -1.578
H -0.678 1.973 -0.572
H -0.154 0.808 -6.529
H 0.688 2.056 0.549
H -0.711 -2.053 4.543
C 0.832 -2.014 0.323
SMILES: O=C(Nc1ccoc1)[C@H]1CC[C@H]2[C@@H]1CS[C@H]1NCCCN[C@@H]21